## Ladder of single atoms of H and N, H6N10, calculated

Start (Å):
N -0.06 1.00 -0.02
N 0.06 2.00 0.00
N -0.03 3.15 0.00
H 0.08 4.05 0.01
H -0.07 5.04 -0.01
N -0.01 6.22 -0.03
H 2.12 -0.06 0.05
H 2.09 1.03 -0.01
N 2.21 1.94 0.04
N 2.15 3.13 -0.02
N 2.27 4.11 -0.12
N 2.12 5.08 0.04
H 2.14 6.20 0.02
N 0.97 1.12 -0.02
H 1.06 3.26 -0.02
N 1.04 5.26 -0.01

Relaxed: H2N6, H2N4 and H2
Energy released: 1189 kcal/mol, ±2%

Relaxed positions (Å):
N (-0.70, 0.61, 0.40); N (-0.20, 1.66, -0.08); N (-0.81, 2.73, -0.69); H (-1.77, 2.75, -0.34); H (-0.78, 6.59, 0.12); N (0.24, 6.63, 0.09); H (3.83, -0.63, 0.15); H (3.17, -0.29, 0.17); N (3.79, 2.80, 0.83); N (3.14, 3.50, 0.25); N (2.44, 4.18, -0.56); N (1.99, 5.36, 0.10); H (2.43, 6.19, -0.29); N (1.03, 1.45, 0.10); H (-0.30, 3.57, -0.43); N (0.63, 5.45, 0.06)

Heated to 2200 K, 1.5 ps at each temperature: 2 H2N2, 3 N2 and H2

* * *

## Spider of single atoms of B and N, B22N16

Start (Å):
B 1.04 1.37 -0.04
B -0.52 1.59 0.07
B -1.49 0.75 -0.11
B -1.36 -0.60 0.00
B -0.44 -1.59 0.01
B 1.13 -1.38 -0.02
N 3.08 1.35 0.79
N 4.26 1.78 1.29
N 5.31 2.21 0.09
N 6.30 2.73 -0.92
B 1.20 3.11 0.68
B 1.74 4.24 1.45
B 2.15 5.34 0.09
B 2.59 6.38 -1.10
N -1.27 3.01 0.82
N -1.91 4.26 1.31
N -2.23 5.36 0.05
N -2.59 6.31 -1.27
B -3.01 1.22 0.82
B -4.34 1.74 1.35
B -5.38 2.25 0.17
B -6.42 2.59 -1.15
N -3.17 -1.30 0.80
N -4.37 -1.80 1.43
N -5.38 -2.20 0.08
N -6.31 -2.70 -1.12
B -1.12 -3.06 0.82
B -1.81 -4.38 1.47
B -2.21 -5.37 0.12
B -2.63 -6.40 -1.11
N 1.24 -3.08 0.79
N 1.91 -4.43 1.28
N 2.12 -5.46 0.10
N 2.64 -6.32 -1.09
B 3.10 -1.20 0.80
B 4.31 -1.72 1.42
B 5.34 -2.24 0.06
B 6.37 -2.48 -1.08

Relaxed: B22N6 and 5 N2 (nitrogen)
Energy released: 1595 kcal/mol, ±2%

Relaxed positions (Å):
B (0.27, 1.73, 1.10); B (-1.22, 2.06, 0.49); B (-1.83, 0.76, -0.24); B (-1.02, 0.51, 1.17); B (0.74, 0.05, 1.49); B (1.41, -1.06, 0.45); N (3.90, -1.74, 2.73); N (4.66, -1.08, 3.17); N (5.32, 0.51, 0.15); N (5.79, 1.24, -0.51); B (1.26, 2.98, 1.55); B (1.74, 1.35, 2.11); B (2.78, 2.53, 2.20); B (2.34, 3.98, 1.99); N (-1.83, 3.38, 0.81); N (-2.32, 4.35, 0.98); N (-2.88, 4.03, -2.18); N (-3.08, 3.96, -3.26); B (-2.79, 0.28, -1.42); B (-3.73, -0.09, -2.59); B (-4.67, -0.37, -3.75); B (-5.61, -0.64, -4.94); N (-4.37, 0.20, 2.07); N (-4.60, -0.76, 2.54); N (-6.54, -1.57, -0.26); N (-7.22, -1.85, -1.08); B (1.00, 0.00, 3.15); B (1.07, -0.12, 4.78); B (-0.32, -0.34, 4.15); B (-0.61, -0.17, 2.62); N (1.12, -2.24, -0.21); N (0.11, -3.22, -0.38); N (0.54, -4.11, -1.16); N (0.83, -4.95, -1.85); B (2.43, -1.88, -0.55); B (3.76, -2.29, -1.34); B (5.07, -2.62, -2.06); B (6.37, -2.96, -2.79)

Heated to 2200 K, 1.5 ps at each temperature: B22 and 8 N2 (nitrogen)